Conformers, calculated (isolated molecules, atoms numbered as in the SMILES, hydrogens last, ±0.4 kJ/mol):

**N[C@](F)([C@H]1CC[C@@H]2NCN[C@H]2N1)[C@H](O)/C=N\O**

| conformer | shape | ΔE (kJ/mol) |
| --- | --- | --- |
| 1 | H18-N1-C2-F3 65°; N1-C2-C4-C5 -60°; N1-C2-C13-O14 -50°; C2-C13-O14-H33 163°; C2-C13-C15-N16 -108°; C2 on C4 equatorial; N8 on C7 equatorial; N10 on C11 equatorial | 0.0 |
| 2 | H18-N1-C2-F3 -52°; N1-C2-C4-C5 -67°; N1-C2-C13-O14 169°; C2-C13-O14-H33 175°; C2-C13-C15-N16 -178°; C2 on C4 equatorial; N8 on C7 equatorial; N10 on C11 equatorial; hydrogen bond O14-H···O17 2.03 Å | 1.8 |
| 3 | H18-N1-C2-F3 67°; N1-C2-C4-C5 -63°; N1-C2-C13-O14 56°; C2-C13-O14-H33 -178°; C2-C13-C15-N16 180°; C2 on C4 equatorial; N8 on C7 equatorial; N10 on C11 equatorial; hydrogen bond O14-H···O17 2.01 Å | 9.0 |
| 4 | H18-N1-C2-F3 91°; N1-C2-C4-C5 -69°; N1-C2-C13-O14 54°; C2-C13-O14-H33 -175°; C2-C13-C15-N16 179°; C2 on C4 equatorial; N8 on C7 equatorial; N10 on C11 equatorial; hydrogen bond O14-H···O17 2.00 Å | 10.1 |
| 5 | H18-N1-C2-F3 -171°; N1-C2-C4-C5 -61°; N1-C2-C13-O14 -45°; C2-C13-O14-H33 18°; C2-C13-C15-N16 -100°; C2 on C4 equatorial; N8 on C7 equatorial; N10 on C11 equatorial; hydrogen bond O14-H···N1 2.08 Å | 12.7 |

**N[C@](F)([C@@H](O)/C=N/O)[C@H]1CC[C@H]2NCN[C@@H]2N1**

| conformer | shape | ΔE (kJ/mol) |
| --- | --- | --- |
| 1 | H18-N1-C2-F3 -68°; N1-C2-C4-O5 -64°; C2-C4-O5-H21 78°; C2-C4-C6-N7 -108°; C6-N7-O8-H23 177° | 0.0 |
| 2 | H18-N1-C2-F3 -53°; N1-C2-C4-O5 57°; C2-C4-O5-H21 96°; C2-C4-C6-N7 -111°; C6-N7-O8-H23 179°; hydrogen bond O5-H···N7 2.15 Å | 3.5 |
| 3 | H18-N1-C2-F3 -67°; N1-C2-C4-O5 -66°; C2-C4-O5-H21 99°; C2-C4-C6-N7 -112°; C6-N7-O8-H23 177°; C2 on C9 axial; N13 on C12 equatorial; N15 on C16 equatorial; hydrogen bond O5-H···N7 2.12 Å | 3.6 |
| 4 | H18-N1-C2-F3 -56°; N1-C2-C4-O5 56°; C2-C4-O5-H21 96°; C2-C4-C6-N7 -108°; C6-N7-O8-H23 179°; C2 on C9 axial; N13 on C12 equatorial; N15 on C16 equatorial; hydrogen bond O5-H···N7 2.15 Å | 8.6 |
| 5 | H18-N1-C2-F3 -54°; N1-C2-C4-O5 59°; C2-C4-O5-H21 65°; C2-C4-C6-N7 -14°; C6-N7-O8-H23 179° | 9.3 |